Calculated conformers of C/N=C(/CF)C(F)F (isolated molecules, atoms numbered as in the SMILES, hydrogens last, machine-learned potential, ±0.1 kcal/mol)

conformer,shape,energy above the lowest (kcal/mol)
1,N2-C3-C4-F5 -134°; N2-C3-C6-F7 54°,0.00
2,N2-C3-C4-F5 3°; N2-C3-C6-F7 -72°,1.45